Calculated geometry and vibrations (isolated molecules, Å, at the energy minimum):

**CS(=O)(=O)[C@@H]1C[C@@H](CO)CCC1=O, C8H14O4S**

27
CS(=O)(=O)[C@@H]1C[C@@H](CO)CCC1=O C8H14O4S
H -1.13 1.57 0.59
H -1.96 -0.19 -1.07
O -0.76 2.31 -1.77
H 0.31 2.06 2.58
C 0.56 1.00 2.66
H 1.90 -1.23 1.81
O 1.24 0.86 -1.93
H -1.56 0.01 1.28
H -0.47 -0.67 -3.60
C -0.76 0.37 -3.51
H 1.28 0.91 0.68
O -0.38 0.32 3.48
C 0.99 -1.70 -0.08
H 0.21 -1.65 1.94
C -0.83 0.52 0.64
S -0.19 1.01 -1.97
H 1.79 -1.21 -0.64
H -0.28 0.98 -4.27
H 1.57 0.91 3.09
C 0.93 -1.11 1.33
O -0.76 -2.31 -1.60
C -0.92 -0.10 -0.75
H 1.19 -2.77 -0.07
H -0.39 0.73 4.34
C 0.55 0.37 1.28
C -0.27 -1.47 -0.87
H -1.84 0.48 -3.55

Harmonic vibrations (cm^-1): 46, 71, 82, 100, 149, 187, 193, 216, 229, 238, 270, 308, 322, 361, 393, 416, 453, 498, 528, 582, 617, 698, 723, 769, 787, 822, 897, 925, 960, 973, 985, 986, 1030, 1055, 1087, 1127, 1151, 1158, 1174, 1188, 1221, 1247, 1260, 1281, 1292, 1313, 1340, 1352, 1357, 1364, 1371, 1406, 1421, 1452, 1457, 1463, 1467, 1495, 1511, 1526, 1758, 3005, 3041, 3043, 3046, 3048, 3055, 3064, 3084, 3093, 3104, 3121, 3171, 3182, 3865
Zero-point energy: 6.077 eV
Entropy at 298.15 K (vibrations below 60 cm^-1 counted as 60): 481.6 J/(mol K)
Rotational constants (GHz): 1.136, 0.532, 0.434

**CO[C@@H](Sc1ccccc1)c1cc(O)ccn1, C13H13NO2S**

30
CO[C@@H](Sc1ccccc1)c1cc(O)ccn1 C13H13NO2S
C -2.35 -1.76 1.61
C -0.22 0.03 1.75
N 2.58 0.00 -1.07
O -0.63 -2.10 -2.64
O 0.05 2.35 -0.41
C -1.04 -2.23 1.64
C -2.59 -0.39 1.66
C 1.18 1.64 -0.01
H 1.04 -1.70 1.71
H -1.46 -1.69 -2.38
C -0.02 3.65 0.14
H -0.07 3.62 1.23
H 2.09 2.24 -0.08
H 0.86 4.24 -0.16
C 2.73 -1.11 -1.79
S 1.15 1.16 1.78
H 3.76 -1.43 -1.95
H -3.18 -2.45 1.56
H -0.78 0.17 -1.19
C 0.40 -1.38 -2.12
C -1.53 0.51 1.73
C 0.21 -0.22 -1.38
C 1.69 -1.84 -2.33
H -1.70 1.57 1.77
H -0.85 -3.30 1.61
H 1.87 -2.74 -2.91
H -0.91 4.11 -0.26
H -3.60 -0.01 1.64
C 0.02 -1.34 1.71
C 1.33 0.42 -0.87

Harmonic vibrations (cm^-1): 21, 36, 45, 69, 91, 116, 146, 186, 224, 233, 254, 299, 315, 361, 400, 406, 413, 430, 464, 484, 520, 530, 615, 623, 671, 701, 709, 723, 760, 778, 810, 848, 859, 878, 935, 985, 990, 997, 1000, 1008, 1013, 1017, 1045, 1092, 1104, 1120, 1140, 1173, 1184, 1196, 1198, 1201, 1223, 1249, 1302, 1305, 1306, 1343, 1362, 1372, 1470, 1472, 1474, 1496, 1512, 1522, 1523, 1620, 1631, 1645, 1649, 3016, 3044, 3084, 3150, 3178, 3180, 3189, 3192, 3197, 3204, 3210, 3218, 3827
Zero-point energy: 6.421 eV
Entropy at 298.15 K (vibrations below 60 cm^-1 counted as 60): 523.5 J/(mol K)
Rotational constants (GHz): 0.512, 0.439, 0.311